Distorted molecules, calculated positions (Å) and forces (meV/Å, ±9). Atoms in the order of the SMILES, hydrogens last

O=C(/C=C(/O)c1ccncc1)CC(F)F

Energy above the relaxed shape: 670 meV

24
positions, forces
O -1.332 0.770 0.150 1890 -858 2318
C -0.697 0.594 1.243 -2711 1403 -3051
C 0.297 -0.418 1.496 -757 1274 1709
C 0.829 -1.210 0.588 576 -642 -1742
O 1.636 -2.178 1.031 890 -985 -650
C 0.688 -1.156 -0.912 -1107 -2910 2541
C 0.900 -0.021 -1.581 1058 2581 -2287
C 0.834 -0.031 -2.968 -1019 -2917 -765
N 0.480 -1.187 -3.698 1015 3720 932
C 0.231 -2.216 -2.961 -912 -4059 -932
C 0.313 -2.340 -1.581 524 2153 26
C -1.123 1.529 2.354 1198 -885 1829
C -1.433 2.912 1.894 505 155 -323
F -0.274 3.467 1.424 -51 176 137
F -1.864 3.670 2.932 63 -27 27
H 0.591 -0.519 2.546 13 -186 -524
H 2.069 -2.591 0.255 -315 269 746
H 1.233 0.897 -1.115 -241 -119 252
H 1.009 0.798 -3.589 296 1031 -346
H -0.046 -3.146 -3.570 280 1237 1026
H 0.059 -3.226 -1.056 -103 -623 226
H -0.310 1.570 3.135 -769 235 -698
H -1.990 1.108 2.877 32 29 -262
H -2.147 2.969 1.092 -358 -53 -189

CC(=O)O[C@@H](Br)CCC(N)=O

Energy above the relaxed shape: 1980 meV

21
positions, forces
C 0.026 1.581 3.412 -2305 -3754 8105
C -0.424 0.513 2.589 -43 -379 -2649
O -0.967 -0.548 2.701 224 538 621
O -0.058 1.045 1.384 -276 -837 -1842
C -0.389 0.288 0.252 100 71 -216
Br -2.268 0.638 -0.222 -4 1 0
C 0.532 0.708 -0.868 -33 -41 -28
C 0.299 -0.043 -2.166 10 5 3
C 0.563 -1.530 -2.022 -18 -13 -19
N 0.029 -2.305 -3.002 19 4 26
O 1.239 -1.991 -1.123 5 2 2
H -0.295 0.989 4.650 861 1616 -2967
H -0.591 2.381 3.578 -1213 2207 -586
H 1.014 1.669 3.648 2673 579 -427
H -0.357 -0.773 0.472 1 -3 -2
H 0.424 1.780 -1.028 -3 -4 3
H 1.545 0.513 -0.516 -1 -3 0
H -0.713 0.125 -2.537 -2 -1 3
H 0.984 0.333 -2.927 12 7 -21
H -0.648 -1.938 -3.641 -13 10 -10
H 0.128 -3.300 -2.919 4 -7 1